# Electron affinities of radicals, computed (gas phase, 298.15 K, ±0.02 eV)

radical: anion | electron affinity (eV)
COC(C)(O)[S]: COC(C)(O)[S-] | 2.690
[CH2]S(=O)(=O)C(C)(O)OC: [CH2-]S(=O)(=O)C(C)(O)OC | 2.565
[CH2]S(=O)C(C)(O)OC: [CH2-]S(=O)C(C)(O)OC | 2.225
COC(C)([O])[Si](C)(C)C: COC(C)([O-])[Si](C)(C)C | 1.882
COC(C)([O])c1ccc(C#N)cc1: COC(C)([O-])c1ccc(C#N)cc1 | 3.137
COC(C)([O])c1ccc(C(F)(F)F)cc1: COC(C)([O-])c1ccc(C(F)(F)F)cc1 | 3.015
COC(C)([O])c1ccc(C)cc1: COC(C)([O-])c1ccc(C)cc1 | 2.667
COC(C)([O])c1ccccc1: COC(C)([O-])c1ccccc1 | 2.702
COC(C)([O])c1cccs1: COC(C)([O-])c1cccs1 | 2.825
COC([O])(C#N)CO: COC([O-])(C#N)CO | 3.803